Conformers (computed, isolated molecules, atoms numbered as in the SMILES, hydrogens last, ±0.4 kJ/mol):

CP(C)(=O)/C=C\CCO:

| conformer | shape | energy above the lowest (kJ/mol) |
| --- | --- | --- |
| 1 | C1-P2-C5-C6 -120°; C5-C6-C7-C8 85°; C6-C7-C8-O9 -63°; C7-C8-O9-H22 -42°; hydrogen bond O9-H···O4 1.89 Å | 0.00 |
| 2 | C1-P2-C5-C6 -118°; C5-C6-C7-C8 -75°; C6-C7-C8-O9 138°; C7-C8-O9-H22 -65°; hydrogen bond O9-H···O4 1.97 Å | 15.71 |
| 3 | C1-P2-C5-C6 -168°; C5-C6-C7-C8 14°; C6-C7-C8-O9 69°; C7-C8-O9-H22 -98°; hydrogen bond O9-H···O4 1.78 Å | 19.11 |
| 4 | C1-P2-C5-C6 -122°; C5-C6-C7-C8 -112°; C6-C7-C8-O9 -60°; C7-C8-O9-H22 178° | 21.09 |

CP(C)(=O)/C=C/CCl:

| conformer | shape | energy above the lowest (kJ/mol) |
| --- | --- | --- |
| 1 | C1-P2-C5-C6 125°; C5-C6-C7-Cl8 0° | 0.00 |
| 2 | C1-P2-C5-C6 129°; C5-C6-C7-Cl8 -116° | 3.79 |
| 3 | C1-P2-C5-C6 113°; C5-C6-C7-Cl8 120° | 10.12 |
| 4 | C1-P2-C5-C6 55°; C5-C6-C7-Cl8 -1° | 16.83 |

CP(C)/C=C/CCCO:

| conformer | shape | energy above the lowest (kJ/mol) |
| --- | --- | --- |
| 1 | C1-P2-C4-C5 -128°; C4-C5-C6-C7 -117°; C5-C6-C7-C8 65°; C6-C7-C8-O9 -74°; C7-C8-O9-H24 60° | 0.00 |
| 2 | C1-P2-C4-C5 -131°; C4-C5-C6-C7 112°; C5-C6-C7-C8 -65°; C6-C7-C8-O9 -60°; C7-C8-O9-H24 -65° | 1.97 |
| 3 | C1-P2-C4-C5 128°; C4-C5-C6-C7 -118°; C5-C6-C7-C8 -179°; C6-C7-C8-O9 63°; C7-C8-O9-H24 179° | 2.31 |
| 4 | C1-P2-C4-C5 132°; C4-C5-C6-C7 118°; C5-C6-C7-C8 -178°; C6-C7-C8-O9 62°; C7-C8-O9-H24 66° | 3.27 |

CP(C)/C=C\CCCO:

| conformer | shape | energy above the lowest (kJ/mol) |
| --- | --- | --- |
| 1 | C1-P2-C4-C5 -138°; C4-C5-C6-C7 102°; C5-C6-C7-C8 -69°; C6-C7-C8-O9 -64°; C7-C8-O9-H24 79° | 0.00 |
| 2 | C1-P2-C4-C5 128°; C4-C5-C6-C7 117°; C5-C6-C7-C8 176°; C6-C7-C8-O9 -65°; C7-C8-O9-H24 176° | 12.15 |
| 3 | C1-P2-C4-C5 150°; C4-C5-C6-C7 119°; C5-C6-C7-C8 -66°; C6-C7-C8-O9 -62°; C7-C8-O9-H24 -175° | 12.15 |
| 4 | C1-P2-C4-C5 -82°; C4-C5-C6-C7 112°; C5-C6-C7-C8 179°; C6-C7-C8-O9 -63°; C7-C8-O9-H24 177° | 15.25 |

CP(C)/C=C\CCF:

| conformer | shape | energy above the lowest (kJ/mol) |
| --- | --- | --- |
| 1 | C1-P2-C4-C5 129°; C4-C5-C6-C7 117°; C5-C6-C7-F8 62° | 0.00 |
| 2 | C1-P2-C4-C5 124°; C4-C5-C6-C7 123°; C5-C6-C7-F8 62° | 0.06 |
| 3 | C1-P2-C4-C5 -129°; C4-C5-C6-C7 115°; C5-C6-C7-F8 61° | 0.08 |
| 4 | C1-P2-C4-C5 153°; C4-C5-C6-C7 105°; C5-C6-C7-F8 -65° | 0.15 |

CP(C)/C=C/Cc1ccc(Cl)cc1:

| conformer | shape | energy above the lowest (kJ/mol) |
| --- | --- | --- |
| 1 | C1-P2-C4-C5 128°; C4-C5-C6-C7 -1°; C5-C6-C7-C8 89° | 0.00 |
| 2 | C1-P2-C4-C5 131°; C4-C5-C6-C7 -118°; C5-C6-C7-C8 44° | 1.82 |
| 3 | C1-P2-C4-C5 134°; C4-C5-C6-C7 -118°; C5-C6-C7-C8 83° | 2.21 |